# Electron affinities of radicals (computed, isolated molecules, 298.15 K, ±3 kJ/mol)

radical: anion, electron affinity (kJ/mol)
O=C1[C](OC(F)(F)F)CCC1c1ccc(F)cc1: O=C1[C-](OC(F)(F)F)CCC1c1ccc(F)cc1, 234.7
O=C1[C](c2ccc(F)cc2)CCC1OC(F)(F)F: O=C1[C-](c2ccc(F)cc2)CCC1OC(F)(F)F, 245.7